Relaxed molecules, calculated positions (Å). Atoms in no particular order

atom	x (Å)	y (Å)	z (Å)
C1	2.083	3.513	0.779
C2	-0.841	-2.782	0.534
C3	-0.088	-1.595	-0.027
H4	0.084	-0.616	1.877
C5	-2.256	-4.543	-0.032
H6	2.881	2.926	1.230
H7	-0.578	3.943	-0.326
H8	2.078	0.737	1.344
H9	-0.145	-3.480	1.018
H10	0.536	4.878	-1.344
C11	1.506	0.280	0.534
H12	-3.000	-4.239	0.712
C13	-0.278	0.636	-1.188
H14	0.383	0.323	-2.002
O15	-1.531	-3.436	-0.508
H16	-1.749	-0.248	0.111
H17	1.450	-1.654	1.490
H18	0.586	-1.968	-0.805
H19	2.229	-0.046	-0.221
H20	-2.765	-4.990	-0.882
C21	0.129	3.884	-1.155
C22	-1.034	-0.576	-0.654
H23	-0.399	3.567	-2.053
H24	-1.556	-2.443	1.299
H25	-1.593	-5.287	0.422
H26	-0.986	1.349	-1.614
H27	-0.112	1.689	0.678
C28	0.747	-0.934	1.064
P29	1.516	2.733	-0.787
H30	-1.611	-1.048	-1.449
H31	1.267	3.620	1.497
H32	2.486	4.501	0.555
C33	0.562	1.305	-0.099

Bonds of each atom but hydrogen, with their lengths:
C1: H6 1.088, P29 1.839, H31 1.092, H32 1.090
C2: C3 1.514, H9 1.098, O15 1.411, H24 1.101
C3: C2 1.514, H18 1.095, C22 1.525, C28 1.525
C5: H12 1.095, O15 1.406, H20 1.087, H25 1.095
C11: H8 1.092, H19 1.095, C28 1.527, C33 1.531
C13: H14 1.094, C22 1.525, H26 1.091, C33 1.529
O15: C2 1.411, C5 1.406
C21: H7 1.091, H10 1.091, H23 1.089, P29 1.840
C22: C3 1.525, C13 1.525, H16 1.097, H30 1.090
C28: C3 1.525, H4 1.096, C11 1.527, H17 1.093
P29: C1 1.839, C21 1.840, C33 1.850
C33: C11 1.531, C13 1.529, H27 1.098, P29 1.850

SMILES: COC[C@H]1CC[C@H](P(C)C)CC1

Atoms in the order of the SMILES: C5, O15, C2, C3, C22, C13, C33, P29, C21, C1, C11, C28

atom	x (Å)	y (Å)	z (Å)
H1	-0.327	1.807	1.543
F2	-1.727	-2.818	-1.229
H3	-1.246	-3.214	0.656
O4	1.543	0.540	-0.582
C5	0.473	0.610	-0.031
F6	-0.015	4.200	0.627
F7	0.826	3.293	-1.134
C8	-0.341	-0.667	0.222
F9	-0.146	-4.219	-0.664
C10	0.633	3.120	0.174
F11	1.826	3.095	0.768
C12	-0.170	1.881	0.467
C13	0.242	-1.943	-0.323
H14	1.109	-2.214	0.282
C15	-0.761	-3.064	-0.306
H16	0.606	-1.789	-1.338
H17	-1.158	1.985	0.019
O18	-1.370	-0.603	0.852

Bonds of each atom but hydrogen, with their lengths:
F2: C15 1.359
O4: C5 1.206
C5: O4 1.206, C8 1.535, C12 1.509
F6: C10 1.338
F7: C10 1.333
C8: C5 1.535, C13 1.505, O18 1.208
F9: C15 1.357
C10: F6 1.338, F7 1.333, F11 1.333, C12 1.505
F11: C10 1.333
C12: H1 1.090, C5 1.509, C10 1.505, H17 1.090
C13: C8 1.505, H14 1.091, C15 1.504, H16 1.089
C15: F2 1.359, H3 1.088, F9 1.357, C13 1.504
O18: C8 1.208

Double bonds: O4=C5, C8=O18

SMILES: O=C(CC(F)F)C(=O)CC(F)(F)F

Atoms in the order of the SMILES: O18, C8, C13, C15, F2, F9, C5, O4, C12, C10, F11, F7, F6

atom	x (Å)	y (Å)	z (Å)
H1	1.663	0.821	0.151
H2	0.291	-0.034	-1.835
C3	0.537	-0.988	0.057
H4	-2.153	-0.349	-0.005
H5	0.169	1.969	1.786
C6	-0.171	1.071	1.270
O7	1.839	-2.923	-0.027
N8	1.721	-1.774	-0.426
F9	-2.131	2.172	0.536
H10	-0.788	0.504	1.971
C11	-0.325	-0.604	-1.138
H12	-0.475	2.116	-0.585
C13	-1.512	0.234	-0.671
H14	1.625	-0.065	1.672
H15	-0.670	-1.498	-1.655
C16	-1.029	1.454	0.084
C17	1.024	0.238	0.815
H18	0.008	-1.672	0.716
O19	2.491	-1.212	-1.192
H20	-2.116	0.542	-1.522

Bonds of each atom but hydrogen, with their lengths:
C3: N8 1.501, C11 1.523, C17 1.521, H18 1.087
C6: H5 1.090, H10 1.093, C16 1.513, C17 1.526
O7: N8 1.222
N8: C3 1.501, O7 1.222, O19 1.223
F9: C16 1.391
C11: H2 1.091, C3 1.523, C13 1.526, H15 1.089
C13: H4 1.093, C11 1.526, C16 1.514, H20 1.088
C16: C6 1.513, F9 1.391, H12 1.092, C13 1.514
C17: H1 1.090, C3 1.521, C6 1.526, H14 1.090
O19: N8 1.223

Double bond: O7=N8

SMILES: O=[N+]([O-])[C@H]1CC[C@H](F)CC1

Atoms in the order of the SMILES: O7, N8, O19, C3, C17, C6, C16, F9, C13, C11

atom	x (Å)	y (Å)	z (Å)
O1	1.400	-0.593	-2.232
H2	1.282	0.798	0.494
H3	2.364	2.210	0.293
H4	-1.651	0.644	-2.184
S5	0.917	2.005	-1.521
C6	-0.322	-1.768	1.442
H7	-0.812	-2.149	4.049
H8	0.150	-2.662	1.830
C9	-0.901	-0.861	2.330
C10	0.433	0.394	-2.412
H11	-1.705	-0.650	4.312
H12	-1.993	0.980	2.465
H13	2.684	0.701	-0.618
C14	-0.947	-0.405	-0.455
C15	1.920	1.347	-0.197
H16	-1.131	-1.008	-2.517
C17	-1.546	0.494	0.427
C18	-0.842	-1.086	3.814
H19	2.106	-0.407	-2.859
H20	-2.033	1.378	0.037
C21	-0.343	-1.547	0.071
C22	-0.912	-0.115	-1.930
H23	0.053	-0.629	4.239
O24	1.868	2.582	-2.532
C25	-1.520	0.269	1.800
O26	0.356	0.803	-3.726
H27	0.124	-2.256	-0.598
H28	1.001	1.535	-3.819

Bonds of each atom but hydrogen, with their lengths:
O1: C10 1.393, H19 0.962
S5: C10 1.904, C15 1.787, O24 1.503
C6: H8 1.083, C9 1.395, C21 1.389
C9: C6 1.395, C18 1.502, C25 1.393
C10: O1 1.393, S5 1.904, C22 1.517, O26 1.378
C14: C17 1.395, C21 1.395, C22 1.504
C15: H2 1.089, H3 1.087, S5 1.787, H13 1.085
C17: C14 1.395, H20 1.082, C25 1.392
C18: H7 1.089, C9 1.502, H11 1.088, H23 1.091
C21: C6 1.389, C14 1.395, H27 1.081
C22: H4 1.089, C10 1.517, C14 1.504, H16 1.091
O24: S5 1.503
C25: C9 1.393, H12 1.082, C17 1.392
O26: C10 1.378, H28 0.980

Double bond: S5=O24
Aromatic bonds: C6:C9, C6:C21, C9:C25, C14:C17, C14:C21, C17:C25

SMILES: Cc1ccc(CC(O)(O)[S@@](C)=O)cc1

Atoms in the order of the SMILES: C18, C9, C6, C21, C14, C22, C10, O1, O26, S5, C15, O24, C17, C25

atom	x (Å)	y (Å)	z (Å)
H1	-1.686	-2.846	-0.458
H2	-0.974	-0.606	1.499
C3	-4.229	-1.047	0.284
C4	-1.975	-2.127	0.309
O5	-0.157	-0.863	-1.498
O6	1.168	-0.098	0.174
H7	-4.544	-1.617	1.149
H8	3.610	0.749	-0.893
H9	2.981	3.228	-1.240
H10	-2.729	-0.614	-1.108
H11	-4.944	-0.360	-0.145
C12	-0.726	-1.396	0.789
C13	3.025	1.322	-0.171
F14	4.697	2.949	-0.261
C15	0.051	-0.774	-0.330
H16	3.296	0.985	0.826
H17	-0.044	-2.072	1.309
C18	1.571	1.056	-0.448
H19	-2.396	-2.686	1.145
C20	-3.013	-1.194	-0.239
O21	0.851	1.752	-1.096
C22	3.350	2.785	-0.318
F23	2.817	3.472	0.724

Bonds of each atom but hydrogen, with their lengths:
C3: H7 1.083, H11 1.080, C20 1.332
C4: H1 1.090, C12 1.525, H19 1.090, C20 1.499
O5: C15 1.190
O6: C15 1.400, C18 1.371
C12: H2 1.091, C4 1.525, C15 1.498, H17 1.092
C13: H8 1.092, H16 1.087, C18 1.504, C22 1.506
F14: C22 1.358
C15: O5 1.190, O6 1.400, C12 1.498
C18: O6 1.371, C13 1.504, O21 1.193
C20: C3 1.332, C4 1.499, H10 1.083
O21: C18 1.193
C22: H9 1.087, C13 1.506, F14 1.358, F23 1.357
F23: C22 1.357

Double bonds: C3=C20, O5=C15, C18=O21

SMILES: C=CCCC(=O)OC(=O)CC(F)F

Atoms in the order of the SMILES: C3, C20, C4, C12, C15, O5, O6, C18, O21, C13, C22, F14, F23

atom	x (Å)	y (Å)	z (Å)
H1	1.080	-2.833	1.602
N2	-0.897	1.565	-0.173
H3	-1.023	0.975	-2.147
H4	1.601	-0.532	0.858
S5	0.996	2.315	1.717
H6	1.384	0.658	-2.546
C7	0.773	-0.794	-1.096
C8	-0.292	1.443	-1.487
H9	-0.049	-4.407	0.061
H10	-1.314	2.826	1.394
H11	-0.631	-3.674	-2.231
H12	-0.263	3.512	0.134
C13	0.183	-3.402	-0.263
C14	-1.878	0.708	0.221
O15	-2.423	0.730	1.308
H16	-2.139	-0.019	-0.560
H17	-0.110	2.449	-1.868
H18	1.749	1.096	-0.877
C19	0.818	-2.518	0.602
H20	-0.513	1.609	3.456
H21	-0.113	-1.378	-2.964
H22	-0.013	0.241	2.444
C23	1.007	0.628	-1.522
C24	1.111	-1.222	0.185
H25	1.124	0.936	3.622
C26	-0.147	-2.990	-1.549
C27	0.319	1.158	2.924
C28	-0.487	2.621	0.719
C29	0.146	-1.695	-1.961

Bonds of each atom but hydrogen, with their lengths:
N2: C8 1.452, C14 1.361, C28 1.442
S5: C27 1.804, C28 1.814
C7: C23 1.503, C24 1.392, C29 1.398
C8: N2 1.452, H3 1.090, H17 1.091, C23 1.534
C13: H9 1.081, C19 1.390, C26 1.390
C14: N2 1.361, O15 1.216, H16 1.098
O15: C14 1.216
C19: H1 1.081, C13 1.390, C24 1.393
C23: H6 1.092, C7 1.503, C8 1.534, H18 1.089
C24: H4 1.081, C7 1.392, C19 1.393
C26: H11 1.080, C13 1.390, C29 1.390
C27: S5 1.804, H20 1.086, H22 1.087, H25 1.088
C28: N2 1.442, S5 1.814, H10 1.087, H12 1.089
C29: C7 1.398, H21 1.083, C26 1.390

Double bond: C14=O15
Aromatic bonds: C7:C24, C7:C29, C13:C19, C13:C26, C19:C24, C26:C29

SMILES: CSCN(C=O)CCc1ccccc1

Atoms in the order of the SMILES: C27, S5, C28, N2, C14, O15, C8, C23, C7, C29, C26, C13, C19, C24

atom	x (Å)	y (Å)	z (Å)
C1	-1.758	-0.545	3.604
C2	-1.021	-0.243	-3.971
C3	0.431	-0.081	-0.629
H4	-2.488	-0.964	2.915
H5	-0.888	0.803	-3.706
H6	2.702	2.135	0.734
H7	-2.186	0.350	4.052
C8	-0.515	-0.233	2.904
H9	0.877	2.219	0.766
S10	-1.211	-1.182	-2.448
C11	0.373	-0.764	-1.772
O12	-2.237	-0.481	-1.642
H13	-1.933	-0.382	-4.547
H14	1.237	-1.151	-2.299
H15	2.590	-0.079	-0.404
C16	1.701	0.340	1.579
H17	-1.580	-1.271	4.396
H18	-0.507	0.226	-0.176
C19	1.764	1.604	0.770
H20	2.627	0.012	2.030
H21	-0.165	-0.623	-4.525
C22	1.678	0.281	0.053
C23	0.507	0.026	2.318

Bonds of each atom but hydrogen, with their lengths:
C1: H4 1.088, H7 1.089, C8 1.460, H17 1.089
C2: H5 1.087, S10 1.799, H13 1.088, H21 1.088
C3: C11 1.333, H18 1.086, C22 1.467
C8: C1 1.460, C23 1.206
S10: C2 1.799, C11 1.772, O12 1.481
C11: C3 1.333, S10 1.772, H14 1.084
O12: S10 1.481
C16: C19 1.502, H20 1.081, C22 1.527, C23 1.439
C19: H6 1.078, H9 1.079, C16 1.502, C22 1.507
C22: C3 1.467, H15 1.082, C16 1.527, C19 1.507
C23: C8 1.206, C16 1.439

Double bonds: C3=C11, S10=O12
Triple bond: C8#C23

SMILES: CC#C[C@@H]1C[C@@H]1/C=C/[S@](C)=O

Atoms in the order of the SMILES: C1, C8, C23, C16, C19, C22, C3, C11, S10, C2, O12

atom	x (Å)	y (Å)	z (Å)
C1	-0.703	0.982	-0.473
H2	1.932	-3.029	-1.725
H3	-0.585	2.907	0.605
C4	1.127	1.784	1.021
C5	-0.048	1.983	0.436
C6	1.301	-2.335	-1.199
H7	-2.692	0.047	-0.754
S8	0.936	-0.811	-1.884
C9	0.699	-2.494	0.018
H10	-0.614	-1.275	1.324
H11	0.798	-3.384	0.618
H12	1.709	0.882	0.913
H13	-0.730	1.399	-1.489
C14	-0.067	-1.358	0.396
C15	-2.166	0.769	-0.108
Cl16	1.859	2.967	2.040
O17	-2.727	1.324	0.802
C18	-0.030	-0.358	-0.540

Bonds of each atom but hydrogen, with their lengths:
C1: C5 1.502, H13 1.099, C15 1.523, C18 1.501
C4: C5 1.328, H12 1.079, Cl16 1.724
C5: C1 1.502, H3 1.082, C4 1.328
C6: H2 1.075, S8 1.710, C9 1.367
S8: C6 1.710, C18 1.716
C9: C6 1.367, H11 1.078, C14 1.421
C14: C9 1.421, H10 1.080, C18 1.370
C15: C1 1.523, H7 1.102, O17 1.205
Cl16: C4 1.724
O17: C15 1.205
C18: C1 1.501, S8 1.716, C14 1.370

Double bonds: C4=C5, C15=O17
Aromatic bonds: C6:S8, C6:C9, S8:C18, C9:C14, C14:C18

SMILES: O=C[C@@H](/C=C/Cl)c1cccs1

Atoms in the order of the SMILES: O17, C15, C1, C5, C4, Cl16, C18, C14, C9, C6, S8